Calculated enthalpies of isomers (gas phase, 298.15 K)

**C8H8F3N (±2 kJ/mol)**

| isomer | ΔH relative to the lowest isomer listed (kJ/mol) |
| --- | --- |
| Nc1ccc(CC(F)(F)F)cc1 | 0.0 |
| Cc1ccnc(C)c1C(F)(F)F | 35.8 |
| CCc1ncccc1C(F)(F)F | 36.9 |

**C10H11ClO2Si (±1 kJ/mol)**

| isomer | ΔH relative to the lowest isomer listed (kJ/mol) |
| --- | --- |
| O=C(/C=C(\O)[SiH3])Cc1ccc(Cl)cc1 | 0.0 |
| O=C(/C=C(/O)[SiH3])Cc1ccc(Cl)cc1 | 16.0 |